**Calculated bond lengths and angles of CO[C@H](Cc1cnon1)c1onnc1C(F)(F)F (gas phase, atoms numbered as in the SMILES, hydrogens last)**

| bond | length (Å) |
| --- | --- |
| C1-O2 | 1.420 |
| O2-C3 | 1.409 |
| C3-C4 | 1.524 |
| C4-C5 | 1.489 |
| C5:C6 | 1.422 |
| C6:N7 | 1.300 |
| N7:O8 | 1.368 |
| O8:N9 | 1.366 |
| C3-C10 | 1.502 |
| C10:O11 | 1.332 |
| O11:N12 | 1.432 |
| N12:N13 | 1.250 |
| N13:C14 | 1.376 |
| C14-C15 | 1.489 |
| C15-F16 | 1.338 |
| C15-F17 | 1.332 |
| C15-F18 | 1.330 |
| N9:C5 | 1.304 |
| C14:C10 | 1.357 |

| angle | value (degrees) |
| --- | --- |
| C1-O2-C3 | 113.1 |
| O2-C3-C4 | 107.3 |
| O2-C3-C10 | 110.6 |
| C4-C3-C10 | 110.7 |
| C3-C4-C5 | 111.0 |
| C4-C5-C6 | 130.3 |
| C4-C5-N9 | 121.6 |
| C6-C5-N9 | 108.2 |
| C5-C6-N7 | 109.1 |
| C6-N7-O8 | 105.6 |
| N7-O8-N9 | 111.0 |
| O8-N9-C5 | 106.1 |
| C3-C10-O11 | 117.4 |
| C3-C10-C14 | 135.2 |